**Tautomeric equilibria, computed (gas phase, 298.15 K, machine-learned potential, ±0.02 eV)**

| tautomer A | tautomer B | ΔH (A to B) (eV) | ΔG (A to B) (eV) |
| --- | --- | --- | --- |
| CCC(N)=C(O)OCCN | CCC(N)C(=O)OCCN | -1.084 | -1.085 |
| CCC(=N)C(O)OCCN | CCC(N)C(=O)OCCN | -0.792 | -0.812 |
| CC=C(N)C(O)OCCN | CCC(N)C(=O)OCCN | -0.929 | -0.932 |
| CCC(N)=C(O)OCCO | CCC(N)C(=O)OCCO | -1.090 | -1.090 |
| CCC(=N)C(O)OCCO | CCC(N)C(=O)OCCO | -0.777 | -0.765 |
| CC=C(N)C(O)OCCO | CCC(N)C(=O)OCCO | -0.924 | -0.881 |
| CC=C(N)C(O)OCCc1ccccc1 | CCC(N)C(=O)OCCc1ccccc1 | -0.944 | -0.953 |
| CCC(=N)C(O)OCCc1ccccc1 | CCC(N)C(=O)OCCc1ccccc1 | -0.841 | -0.851 |
| CCC(N)=C(O)OCCc1ccccc1 | CCC(N)C(=O)OCCc1ccccc1 | -1.049 | -1.064 |